Heats of reaction (calculated, isolated molecules, 298.15 K, ±0.6 kcal/mol)

reaction	type	ΔH (kcal/mol)
CC(=O)OC1COO1 + water (O) → acetic acid (CC(=O)O) + OC1COO1	hydrolysis of the C(=O)-O bond	-0.8
CC(=O)OC1COO1 + chlorine (ClCl) → CC(=O)OC1(Cl)COO1 + hydrogen chloride (Cl)	chlorination of a saturated carbon	-29.1
CC(=O)OC1COO1 + chlorine (ClCl) → CC(=O)OC1OOC1Cl + hydrogen chloride (Cl)	chlorination of a saturated carbon	-30.4
CC(=O)OC1COO1 + methane (C) → ethane (CC) + O=COC1COO1	exchange of groups with methane	10.7
CC1COO1 + chlorine (ClCl) → CC1(Cl)COO1 + hydrogen chloride (Cl)	chlorination of a saturated carbon	-33.1
CC1COO1 + chlorine (ClCl) → CC1OOC1Cl + hydrogen chloride (Cl)	chlorination of a saturated carbon	-32.4
CN(C)C1COO1 + chlorine (ClCl) → CN(C)C1OOC1Cl + hydrogen chloride (Cl)	chlorination of a saturated carbon	-31.8
CN(C)C1COO1 + chlorine (ClCl) → CN(C)C1(Cl)COO1 + hydrogen chloride (Cl)	chlorination of a saturated carbon	-32.2
COC1COO1 + chlorine (ClCl) → COC1(Cl)COO1 + hydrogen chloride (Cl)	chlorination of a saturated carbon	-32.3
COC1COO1 + chlorine (ClCl) → ClCOC1COO1 + hydrogen chloride (Cl)	chlorination of a saturated carbon	-30.9